Electron affinities of radicals, calculated (gas phase, 298.15 K, from a machine-learned potential, ±2 kJ/mol):

radical	anion	electron affinity (kJ/mol)
[CH2]C(=O)c1ccc2nc(OC)[nH]c2c1	[CH2-]C(=O)c1ccc2nc(OC)[nH]c2c1	193.9
COc1ccc2c(c1)[N]C(SC)=N2	COc1ccc2nc(SC)[n-]c2c1	272.0
COC1=Nc2ccc(C(C)(C)C)cc2[N]1	COc1nc2ccc(C(C)(C)C)cc2[n-]1	274.2
COC1=Nc2ccc(C(C)C)cc2[N]1	COc1nc2ccc(C(C)C)cc2[n-]1	274.3
COc1ccc2c(c1)[N]C=N2	COc1ccc2nc[n-]c2c1	280.6
COc1ccc2c(c1)[N]C(Cc1ccccc1)=N2	COc1ccc2nc(Cc3ccccc3)[n-]c2c1	283.9
COC1=Nc2ccc(-c3ccccc3)cc2[N]1	COc1nc2ccc(-c3ccccc3)cc2[n-]1	289.3
COc1ccc2c(c1)[N]C(Cl)=N2	COc1ccc2nc(Cl)[n-]c2c1	305.5
COC1=Nc2ccc(C(C)=O)cc2[N]1	COc1nc2ccc(C(C)=O)cc2[n-]1	319.2